## Molecules in contact, calculated (isolated molecules, best geometry found, against the relaxed molecules far apart, ±0.1 kcal/mol)

{"pair": "C=C[C@@H](N)O with S", "binding_energy_kcal_per_mol": 4.0, "closest_contact": "N···H 2.21 Å"}
{"pair": "NCB(O)O with N", "binding_energy_kcal_per_mol": 5.2, "closest_contact": "H···N 1.87 Å"}
{"pair": "CC(=N)OC[SiH3] with Br", "binding_energy_kcal_per_mol": 8.6, "closest_contact": "N···H 1.72 Å"}